# Computed bond lengths and angles of N#CCC(=O)/C=C(/O)[C@@H]1CO1 (gas phase, atoms numbered as in the SMILES, hydrogens last)

bond: length (Å)
N1#C2: 1.156
C2-C3: 1.459
C3-C4: 1.534
C4=O5: 1.220
C4-C6: 1.451
C6=C7: 1.350
C7-O8: 1.335
C7-C9: 1.490
C9-C10: 1.464
C10-O11: 1.435
O11-C9: 1.437

angle: value (degrees)
N1-C2-C3: 178.7
C2-C3-C4: 114.7
C3-C4-O5: 117.5
C3-C4-C6: 117.4
O5-C4-C6: 125.0
C4-C6-C7: 122.1
C6-C7-O8: 120.1
C6-C7-C9: 125.7
O8-C7-C9: 114.2
C7-C9-C10: 118.7
C7-C9-O11: 112.2
C10-C9-O11: 59.3
C9-C10-O11: 59.4
C10-O11-C9: 61.3